# Enthalpies of homolysis (calculated, gas phase, 298.15 K, ±2 kJ/mol)

## O=C(c1ccc(F)cc1)C1CO1

| bond | radicals formed | enthalpy of homolysis (kJ/mol) |
| --- | --- | --- |
| C-F | O=C(c1cc[c]cc1)C1CO1 + [F] | 531 |
| C-H | O=C(c1c[c]c(F)cc1)C1CO1 + [H] | 483 |
| C-H | O=C(c1[c]cc(F)cc1)C1CO1 + [H] | 466 |
| C-H | O=C(c1ccc(F)cc1)C1[CH]O1 + [H] | 435 |
| C-C | O=[C]C1CO1 + Fc1cc[c]cc1 | 412 |
| C-H | O=C([C]1CO1)c1ccc(F)cc1 + [H] | 397 |
| C-C | O=[C]c1ccc(F)cc1 + [CH]1CO1 | 362 |

## C1OC1C1CO1

| bond | radicals formed | enthalpy of homolysis (kJ/mol) |
| --- | --- | --- |
| C-H | [CH]1OC1C1CO1 + [H] | 436 |
| C-H | C1O[C]1C1CO1 + [H] | 435 |
| C-C | [CH]1CO1 + [CH]1CO1 | 424 |